**Geometry and vibrations, computed (isolated molecules, Å, at the energy minimum)**

CS[C@H]1C[C@H](N(C)c2cc(C(C)=O)ccc2C=O)[C@@H]2CO[C@H]2C1, C18H23NO3S:

Frequencies (harmonic, cm-1): 26, 28, 37, 50, 59, 75, 94, 104, 116, 134, 150, 176, 178, 182, 189, 216, 236, 253, 273, 289, 296, 320, 324, 356, 365, 372, 395, 442, 457, 464, 479, 511, 542, 553, 607, 628, 649, 668, 700, 719, 745, 750, 798, 818, 842, 849, 865, 879, 899, 928, 936, 949, 972, 977, 989, 990, 998, 1023, 1030, 1032, 1036, 1048, 1096, 1106, 1108, 1116, 1126, 1134, 1149, 1166, 1183, 1193, 1212, 1217, 1237, 1243, 1270, 1275, 1290, 1302, 1305, 1316, 1325, 1338, 1344, 1357, 1362, 1383, 1391, 1394, 1407, 1423, 1446, 1451, 1468, 1476, 1478, 1488, 1492, 1494, 1503, 1509, 1522, 1523, 1528, 1614, 1648, 1740, 1748, 2961, 2982, 2982, 2992, 3021, 3044, 3045, 3047, 3050, 3054, 3059, 3094, 3107, 3108, 3119, 3133, 3134, 3143, 3147, 3168, 3198, 3214, 3218
Zero-point energy: 240.1 kcal/mol
Entropy at 298.15 K (vibrations below 60 cm^-1 counted as 60): 659.9 J/(mol K)
Rotational constants (GHz): 0.412, 0.140, 0.124

46
C18H23NO3S
C -3.957 -2.073 3.700
S -4.230 -1.536 2.003
C -2.607 -0.828 1.621
C -2.622 -0.513 0.113
C -1.304 0.066 -0.454
N -0.217 -0.911 -0.414
C -0.578 -2.211 -0.985
C 1.034 -0.440 -0.885
C 1.155 0.635 -1.763
C 2.406 1.064 -2.203
C 2.455 2.246 -3.124
C 3.797 2.711 -3.624
O 1.431 2.813 -3.448
C 3.561 0.401 -1.784
C 3.453 -0.667 -0.908
C 2.207 -1.079 -0.441
C 2.159 -2.130 0.605
O 3.106 -2.832 0.888
C -1.052 1.252 0.462
C 0.124 2.177 0.828
O -0.323 2.129 2.217
C -0.950 0.857 1.917
C -2.257 0.396 2.493
H -3.077 -2.711 3.762
H -3.854 -1.230 4.378
H -4.831 -2.651 3.989
H -1.864 -1.609 1.809
H -3.398 0.233 -0.075
H -2.922 -1.406 -0.434
H -1.516 0.374 -1.488
H 0.317 -2.815 -1.106
H -1.260 -2.744 -0.326
H -1.048 -2.104 -1.970
H 0.291 1.176 -2.121
H 4.304 1.911 -4.163
H 4.434 2.999 -2.788
H 3.651 3.562 -4.281
H 4.536 0.723 -2.121
H 4.330 -1.183 -0.541
H 1.205 -2.219 1.145
H -1.919 1.910 0.369
H 1.111 1.722 0.738
H 0.125 3.189 0.430
H -0.197 0.070 2.047
H -2.185 0.111 3.543
H -3.026 1.163 2.388

CS[C@H]1C[C@H]2OC[C@H]2[C@@H](N(C)c2cc(C(C)=O)ccc2C=O)C1, C18H23NO3S:

Frequencies (harmonic, cm-1): 6, 22, 39, 46, 50, 77, 78, 109, 124, 126, 146, 159, 164, 169, 178, 216, 220, 240, 256, 269, 282, 295, 323, 338, 366, 379, 416, 426, 453, 465, 491, 548, 552, 557, 617, 641, 645, 668, 699, 718, 741, 762, 792, 811, 850, 856, 858, 887, 911, 918, 943, 963, 978, 981, 990, 996, 996, 1013, 1028, 1032, 1045, 1048, 1071, 1089, 1104, 1120, 1138, 1145, 1164, 1170, 1174, 1200, 1209, 1214, 1229, 1252, 1265, 1275, 1287, 1300, 1305, 1323, 1332, 1342, 1352, 1359, 1364, 1379, 1379, 1394, 1395, 1404, 1410, 1442, 1460, 1471, 1475, 1478, 1488, 1497, 1500, 1502, 1515, 1526, 1530, 1616, 1648, 1739, 1748, 2911, 2972, 3018, 3022, 3039, 3041, 3046, 3047, 3051, 3061, 3090, 3091, 3100, 3109, 3111, 3118, 3134, 3135, 3146, 3168, 3196, 3197, 3211
Zero-point energy: 239.8 kcal/mol
Entropy at 298.15 K (vibrations below 60 cm^-1 counted as 60): 665.8 J/(mol K)
Rotational constants (GHz): 0.327, 0.151, 0.144

46
C18H23NO3S
C -0.661 3.664 -2.435
S -2.118 2.807 -1.807
C -1.557 1.084 -1.880
C -1.393 0.566 -3.324
C -0.071 -0.103 -3.615
O 1.025 0.840 -3.708
C 1.865 -0.024 -2.909
C 0.663 -0.885 -2.507
C 0.132 -0.607 -1.105
N 1.175 -0.887 -0.105
C 1.706 -2.246 -0.206
C 0.733 -0.620 1.235
C -0.312 -1.340 1.809
C -0.734 -1.073 3.109
C -1.871 -1.879 3.661
C -2.330 -1.605 5.069
O -2.404 -2.731 2.979
C -0.099 -0.073 3.851
C 0.944 0.644 3.290
C 1.367 0.378 1.986
C 2.484 1.179 1.421
O 3.031 2.067 2.038
C -0.334 0.843 -0.998
H -0.984 4.667 -2.702
H 0.119 3.733 -1.681
H -0.268 3.165 -3.319
H -2.394 0.554 -1.420
H -2.194 -0.141 -3.546
H -1.504 1.383 -4.038
H -0.141 -0.674 -4.545
H 2.602 -0.540 -3.527
H 2.365 0.518 -2.108
H 0.759 -1.952 -2.694
H -0.740 -1.264 -0.940
H 2.380 -2.422 0.630
H 2.275 -2.356 -1.127
H 0.922 -3.015 -0.185
H -0.821 -2.120 1.258
H -3.161 -2.263 5.300
H -2.641 -0.566 5.176
H -1.516 -1.780 5.773
H -0.417 0.148 4.859
H 1.452 1.423 3.841
H 2.789 0.916 0.400
H 0.486 1.503 -1.282
H -0.607 1.083 0.029

CS[C@H]1C[C@H]2OC[C@@H]2[C@@H](N(C)c2cc(C(C)=O)ccc2C=O)C1, C18H23NO3S:

Frequencies (harmonic, cm-1): 21, 31, 39, 51, 61, 82, 98, 125, 134, 142, 158, 166, 172, 182, 195, 214, 233, 262, 277, 294, 296, 318, 333, 335, 344, 369, 421, 442, 455, 461, 493, 504, 545, 554, 558, 606, 627, 663, 686, 716, 739, 749, 778, 813, 823, 851, 885, 894, 901, 917, 952, 965, 967, 970, 975, 988, 1006, 1016, 1027, 1029, 1046, 1047, 1096, 1105, 1124, 1130, 1142, 1147, 1160, 1163, 1192, 1195, 1208, 1215, 1233, 1256, 1274, 1279, 1287, 1301, 1304, 1316, 1334, 1347, 1347, 1353, 1359, 1365, 1393, 1405, 1430, 1442, 1450, 1457, 1472, 1475, 1478, 1485, 1487, 1492, 1504, 1507, 1519, 1522, 1529, 1598, 1648, 1744, 1749, 2919, 2960, 2993, 3022, 3026, 3045, 3046, 3048, 3049, 3056, 3103, 3110, 3119, 3122, 3126, 3133, 3138, 3146, 3148, 3168, 3171, 3216, 3230
Zero-point energy: 240.3 kcal/mol
Entropy at 298.15 K (vibrations below 60 cm^-1 counted as 60): 656.7 J/(mol K)
Rotational constants (GHz): 0.456, 0.127, 0.113

46
C18H23NO3S
C -4.118 0.578 3.607
S -2.639 0.001 4.458
C -1.365 0.490 3.266
C 0.000 0.422 3.989
C 0.973 0.753 2.895
O 2.413 0.623 2.976
C 2.397 0.205 1.576
C 0.941 -0.240 1.757
C -0.329 -0.058 0.956
N -0.449 -0.881 -0.254
C -0.105 -2.280 -0.065
C -0.045 -0.301 -1.449
C 0.885 -0.944 -2.278
C 1.340 -0.374 -3.462
C 2.359 -1.139 -4.255
C 2.906 -0.512 -5.511
O 2.729 -2.234 -3.887
C 0.871 0.874 -3.869
C -0.089 1.500 -3.092
C -0.576 0.938 -1.909
C -1.753 1.638 -1.356
O -2.441 1.302 -0.417
C -1.448 -0.352 1.976
H -4.953 0.397 4.280
H -4.050 1.645 3.405
H -4.288 0.036 2.681
H -1.557 1.537 3.013
H 0.182 -0.582 4.378
H 0.012 1.127 4.819
H 0.753 1.764 2.522
H 2.520 1.069 0.917
H 3.151 -0.549 1.368
H 0.963 -1.240 2.196
H -0.402 0.980 0.645
H -0.427 -2.852 -0.932
H 0.966 -2.450 0.089
H -0.639 -2.657 0.803
H 1.305 -1.898 -2.004
H 3.633 -1.187 -5.951
H 3.379 0.443 -5.286
H 2.103 -0.323 -6.224
H 1.221 1.338 -4.778
H -0.511 2.442 -3.418
H -2.016 2.543 -1.933
H -1.400 -1.404 2.270
H -2.405 -0.184 1.489

CS[C@H]1CC[C@H](Br)[C@@H]2C[C@H]3CCNCC[C@H]3C[C@H]21, C15H26BrNS:

Frequencies (harmonic, cm-1): 30, 41, 57, 77, 108, 117, 132, 143, 172, 207, 218, 246, 256, 281, 307, 327, 346, 360, 370, 386, 430, 444, 486, 507, 532, 543, 562, 604, 652, 667, 742, 744, 750, 779, 798, 837, 861, 879, 881, 894, 949, 952, 961, 974, 983, 1000, 1007, 1016, 1030, 1047, 1059, 1069, 1082, 1097, 1105, 1113, 1127, 1137, 1165, 1180, 1189, 1197, 1216, 1227, 1233, 1250, 1258, 1278, 1284, 1299, 1306, 1314, 1325, 1333, 1340, 1347, 1356, 1357, 1366, 1375, 1378, 1382, 1390, 1396, 1399, 1402, 1404, 1414, 1424, 1473, 1477, 1480, 1485, 1488, 1491, 1492, 1495, 1497, 1500, 1516, 2976, 2995, 3002, 3004, 3008, 3012, 3015, 3020, 3024, 3027, 3032, 3033, 3042, 3042, 3055, 3056, 3071, 3072, 3075, 3077, 3087, 3099, 3103, 3128, 3144, 3517
Zero-point energy: 247.9 kcal/mol
Entropy at 298.15 K (vibrations below 60 cm^-1 counted as 60): 569.3 J/(mol K)
Rotational constants (GHz): 0.383, 0.208, 0.154

44
C15H26BrNS
C -2.260 0.261 -4.047
S -1.510 -0.365 -2.535
C -1.694 1.118 -1.483
C -3.147 1.339 -1.065
C -3.630 0.254 -0.112
C -2.733 0.123 1.106
Br -2.999 1.709 2.258
C -1.267 -0.057 0.727
C -0.343 -0.144 1.934
C 1.120 -0.398 1.567
C 1.377 -1.818 1.050
C 2.756 -2.346 1.454
N 3.923 -1.710 0.864
C 4.013 -0.261 0.997
C 3.049 0.547 0.123
C 1.600 0.706 0.616
C 0.679 0.826 -0.598
C -0.790 1.025 -0.245
H -1.744 1.158 -4.384
H -2.147 -0.515 -4.799
H -3.320 0.471 -3.918
H -1.354 1.958 -2.095
H -3.796 1.376 -1.940
H -3.219 2.314 -0.575
H -3.609 -0.709 -0.630
H -4.657 0.442 0.198
H -3.059 -0.691 1.749
H -1.240 -1.022 0.199
H -0.696 -0.927 2.611
H -0.407 0.799 2.484
H 1.685 -0.299 2.500
H 0.628 -2.493 1.476
H 1.262 -1.876 -0.036
H 2.820 -3.410 1.217
H 2.848 -2.262 2.541
H 3.984 -1.955 -0.116
H 3.893 -0.010 2.053
H 5.032 0.020 0.728
H 3.467 1.544 -0.035
H 3.039 0.071 -0.863
H 1.535 1.642 1.183
H 1.017 1.655 -1.229
H 0.785 -0.074 -1.206
H -0.892 1.986 0.274

CS[C@H]1CC[C@H](Br)[C@@H]2C[C@@H]3CCNCC[C@@H]3C[C@@H]21, C15H26BrNS:

Frequencies (harmonic, cm-1): 37, 52, 63, 69, 104, 128, 140, 157, 170, 203, 219, 235, 246, 259, 281, 299, 334, 343, 354, 377, 413, 446, 462, 481, 509, 545, 551, 595, 637, 722, 726, 744, 759, 788, 808, 840, 862, 884, 910, 929, 934, 963, 972, 975, 987, 992, 1013, 1024, 1028, 1048, 1059, 1079, 1091, 1096, 1106, 1121, 1132, 1158, 1165, 1175, 1190, 1198, 1210, 1227, 1230, 1246, 1263, 1278, 1293, 1298, 1306, 1318, 1330, 1332, 1343, 1348, 1358, 1362, 1365, 1371, 1378, 1380, 1383, 1386, 1389, 1399, 1402, 1410, 1430, 1473, 1476, 1484, 1486, 1490, 1492, 1495, 1496, 1500, 1507, 1515, 2994, 3003, 3005, 3007, 3009, 3014, 3016, 3016, 3023, 3025, 3034, 3040, 3042, 3046, 3050, 3057, 3075, 3077, 3078, 3082, 3090, 3093, 3106, 3129, 3143, 3516
Zero-point energy: 247.9 kcal/mol
Entropy at 298.15 K (vibrations below 60 cm^-1 counted as 60): 573.9 J/(mol K)
Rotational constants (GHz): 0.294, 0.221, 0.138

44
C15H26BrNS
C 4.470 0.150 -1.765
S 3.034 1.228 -1.628
C 2.310 0.620 -0.077
C 3.197 0.917 1.124
C 2.528 0.467 2.421
C 1.221 1.216 2.542
Br 0.387 0.881 4.286
C 0.247 0.928 1.410
C -0.343 -0.476 1.356
C -1.606 -0.480 0.478
C -1.930 -1.909 0.039
C -3.413 -2.163 -0.243
N -3.984 -1.601 -1.455
C -3.766 -0.176 -1.652
C -2.316 0.250 -1.911
C -1.468 0.547 -0.674
C -0.006 0.699 -1.087
C 0.904 1.230 0.041
H 4.924 0.361 -2.730
H 4.167 -0.896 -1.741
H 5.201 0.345 -0.985
H 2.207 -0.466 -0.180
H 3.395 1.992 1.164
H 4.160 0.418 1.011
H 2.344 -0.610 2.409
H 3.167 0.681 3.276
H 1.424 2.286 2.572
H -0.584 1.626 1.538
H -0.593 -0.839 2.353
H 0.390 -1.174 0.941
H -2.435 -0.147 1.113
H -1.636 -2.581 0.851
H -1.323 -2.193 -0.827
H -3.989 -1.779 0.605
H -3.592 -3.239 -0.277
H -3.627 -2.102 -2.259
H -4.164 0.350 -0.779
H -4.379 0.126 -2.502
H -1.834 -0.528 -2.512
H -2.315 1.150 -2.532
H -1.810 1.512 -0.287
H 0.068 1.344 -1.964
H 0.363 -0.281 -1.409
H 1.007 2.317 -0.052

CS[C@H]1CC[C@](C#N)([Si](C)(C)CCO[C@H]2CCCS2)S1, C14H25NOS3Si:

Frequencies (harmonic, cm-1): 22, 25, 29, 36, 41, 69, 88, 92, 98, 122, 130, 133, 142, 156, 167, 175, 184, 200, 209, 215, 232, 239, 248, 264, 286, 318, 341, 349, 398, 429, 471, 488, 498, 502, 523, 608, 618, 623, 639, 692, 700, 710, 728, 730, 764, 774, 784, 804, 822, 843, 864, 865, 896, 909, 917, 946, 957, 961, 972, 986, 992, 996, 1015, 1022, 1056, 1058, 1063, 1106, 1109, 1156, 1178, 1186, 1217, 1223, 1224, 1232, 1244, 1271, 1286, 1290, 1296, 1309, 1313, 1336, 1344, 1352, 1358, 1364, 1370, 1422, 1449, 1458, 1461, 1467, 1471, 1476, 1481, 1482, 1488, 1488, 1495, 1505, 1532, 2254, 2992, 3023, 3029, 3033, 3036, 3037, 3047, 3049, 3051, 3056, 3062, 3065, 3077, 3085, 3098, 3102, 3109, 3111, 3117, 3120, 3120, 3128, 3130, 3140, 3149
Zero-point energy: 232.9 kcal/mol
Entropy at 298.15 K (vibrations below 60 cm^-1 counted as 60): 703.4 J/(mol K)
Rotational constants (GHz): 0.654, 0.099, 0.097

45
C14H25NOS3Si
C -2.353 4.962 2.436
S -1.735 4.233 3.961
C -1.462 2.527 3.447
C -2.704 1.769 2.978
C -2.233 0.633 2.080
C -1.252 1.264 1.074
C -1.986 2.058 0.095
N -2.562 2.657 -0.715
Si -0.141 -0.002 0.146
C 1.076 0.999 -0.847
C 0.682 -1.075 1.419
C -1.301 -0.960 -0.982
C -0.558 -1.642 -2.115
O 0.536 -2.346 -1.540
C 1.298 -3.067 -2.492
C 2.341 -2.189 -3.175
C 3.501 -2.073 -2.196
C 3.835 -3.499 -1.778
S 2.232 -4.358 -1.632
S -0.216 2.366 2.104
H -1.691 4.713 1.609
H -2.343 6.038 2.591
H -3.368 4.645 2.212
H -1.039 2.054 4.332
H -3.270 1.417 3.839
H -3.347 2.436 2.402
H -3.060 0.145 1.564
H -1.697 -0.115 2.666
H 0.559 1.693 -1.513
H 1.708 0.349 -1.452
H 1.723 1.583 -0.191
H 1.212 -0.474 2.158
H -0.039 -1.706 1.940
H 1.389 -1.738 0.919
H -1.838 -1.708 -0.393
H -2.046 -0.279 -1.402
H -0.197 -0.897 -2.833
H -1.198 -2.346 -2.659
H 0.621 -3.543 -3.206
H 1.913 -1.222 -3.440
H 2.673 -2.676 -4.094
H 4.365 -1.577 -2.636
H 3.186 -1.501 -1.322
H 4.350 -3.549 -0.823
H 4.438 -4.000 -2.533